## Calculated conformers (isolated molecules, atoms numbered as in the SMILES, hydrogens last, ±0.1 kcal/mol)

### O=C(O)C/C=C/B(O)O

conformer: shape | energy above the lowest (kcal/mol)
1: O1-C2-O3-H10 1°; O1-C2-C4-C5 -119°; C2-C4-C5-C6 117°; C5-C6-B7-O8 179°; C6-B7-O8-H15 0° | 0.00
2: O1-C2-O3-H10 0°; O1-C2-C4-C5 131°; C2-C4-C5-C6 -119°; C5-C6-B7-O8 -4°; C6-B7-O8-H15 -1° | 0.35
3: O1-C2-O3-H10 -1°; O1-C2-C4-C5 119°; C2-C4-C5-C6 -119°; C5-C6-B7-O8 1°; C6-B7-O8-H15 -180° | 2.44
4: O1-C2-O3-H10 1°; O1-C2-C4-C5 -79°; C2-C4-C5-C6 -122°; C5-C6-B7-O8 179°; C6-B7-O8-H15 180° | 2.72

### O=C([C@H]1CS[C@H](/C=C/NO)C1)N(CO)c1nnon1

1: O1-C2-C3-C4 -41°; S5-C6-C7-C8 -9°; C7-C8-N9-O10 -133°; C8-N9-O10-H27 -126°; O1-C2-N12-C13 3°; hydrogen bond O14-H···O1 2.28 Å | 0.00
2: O1-C2-C3-C4 -25°; S5-C6-C7-C8 -12°; C7-C8-N9-O10 19°; C8-N9-O10-H27 -123°; O1-C2-N12-C13 -7°; hydrogen bond O14-H···O1 2.27 Å | 0.04
3: O1-C2-C3-C4 -112°; S5-C6-C7-C8 115°; C7-C8-N9-O10 -19°; C8-N9-O10-H27 118°; O1-C2-N12-C13 5°; hydrogen bond O14-H···O1 2.23 Å | 0.39
4: O1-C2-C3-C4 -78°; S5-C6-C7-C8 -10°; C7-C8-N9-O10 -18°; C8-N9-O10-H27 123°; O1-C2-N12-C13 -15° | 0.73
5: O1-C2-C3-C4 -73°; S5-C6-C7-C8 -126°; C7-C8-N9-O10 18°; C8-N9-O10-H27 -120°; O1-C2-N12-C13 -3°; hydrogen bond O14-H···O1 2.28 Å | 0.85

### O=C([C@H]1CS[C@@H](/C=C\NO)C1)N(CO)c1nnon1

1: O1-C2-C3-C4 -74°; S5-C6-C7-C8 54°; C7-C8-N9-O10 -156°; C8-N9-O10-H27 -125°; O1-C2-N12-C13 -4°; hydrogen bond O14-H···O1 2.28 Å | 0.00
2: O1-C2-C3-C4 -41°; S5-C6-C7-C8 -99°; C7-C8-N9-O10 -138°; C8-N9-O10-H27 -125°; O1-C2-N12-C13 3°; hydrogen bond O14-H···O1 2.24 Å | 0.93
3: O1-C2-C3-C4 -33°; S5-C6-C7-C8 54°; C7-C8-N9-O10 -157°; C8-N9-O10-H27 -126°; O1-C2-N12-C13 12° | 1.35
4: O1-C2-C3-C4 -8°; S5-C6-C7-C8 -82°; C7-C8-N9-O10 -23°; C8-N9-O10-H27 112°; O1-C2-N12-C13 -2°; hydrogen bond O14-H···O1 2.24 Å | 2.32
5: O1-C2-C3-C4 0°; S5-C6-C7-C8 -170°; C7-C8-N9-O10 -139°; C8-N9-O10-H27 -126°; O1-C2-N12-C13 -8°; hydrogen bond O14-H···O1 2.25 Å | 2.76

### FC(F)c1ccncc1C#CC1CCSCC1

1: F1-C2-C4-C5 -101°; C11 on C12 equatorial | 0.00
2: F1-C2-C4-C5 16° | 4.56
3: F1-C2-C4-C5 103° | 4.69
4: F1-C2-C4-C5 15° | 4.76
5: F1-C2-C4-C5 101° | 5.24

### CSCOC(=S)CC1CCC1

1: C1-S2-C3-O4 -71°; S2-C3-O4-C5 -80°; C3-O4-C5-S6 -5°; O4-C5-C7-C8 -69°; C5-C7-C8-C9 -167° | 0.00
2: C1-S2-C3-O4 71°; S2-C3-O4-C5 180°; C3-O4-C5-S6 -2°; O4-C5-C7-C8 -84°; C5-C7-C8-C9 69° | 0.37
3: C1-S2-C3-O4 70°; S2-C3-O4-C5 -176°; C3-O4-C5-S6 -2°; O4-C5-C7-C8 -69°; C5-C7-C8-C9 -169° | 0.59
4: C1-S2-C3-O4 69°; S2-C3-O4-C5 175°; C3-O4-C5-S6 0°; O4-C5-C7-C8 70°; C5-C7-C8-C9 172° | 0.63
5: C1-S2-C3-O4 -70°; S2-C3-O4-C5 -175°; C3-O4-C5-S6 0°; O4-C5-C7-C8 -82°; C5-C7-C8-C9 174° | 0.71

### C=C[C@H]1NCS[C@]1(O)C(F)F

1: C1-C2-C3-N4 127°; S6-C7-O8-H19 -39°; S6-C7-C9-F10 57° | 0.00
2: C1-C2-C3-N4 17°; S6-C7-O8-H19 -53°; S6-C7-C9-F10 66° | 0.97
3: C1-C2-C3-N4 -3°; S6-C7-O8-H19 174°; S6-C7-C9-F10 -71° | 1.77
4: C1-C2-C3-N4 116°; S6-C7-O8-H19 -9°; S6-C7-C9-F10 177° | 2.54
5: C1-C2-C3-N4 -6°; S6-C7-O8-H19 156°; S6-C7-C9-F10 -70° | 4.23